Calculated vibrations (gas phase, harmonic)

**C[C@H](CC(=O)O)N1CCC[C@H]2CCCS[C@H]2N1, C12H22N2O2S**

Harmonic vibrations (cm^-1): 44, 46, 64, 86, 98, 126, 156, 171, 178, 229, 234, 262, 285, 290, 338, 349, 366, 395, 406, 430, 460, 479, 511, 544, 586, 617, 619, 638, 690, 706, 719, 765, 825, 848, 859, 873, 879, 903, 916, 924, 929, 954, 987, 1012, 1028, 1051, 1062, 1081, 1095, 1105, 1124, 1130, 1148, 1158, 1170, 1194, 1207, 1218, 1223, 1253, 1265, 1276, 1288, 1300, 1312, 1322, 1339, 1357, 1368, 1373, 1379, 1384, 1389, 1392, 1397, 1407, 1417, 1424, 1472, 1472, 1484, 1485, 1492, 1496, 1500, 1503, 1511, 1540, 1815, 2930, 3014, 3021, 3026, 3030, 3033, 3040, 3040, 3060, 3062, 3062, 3068, 3068, 3072, 3077, 3079, 3106, 3114, 3126, 3143, 3414, 3772
Zero-point energy: 901 kJ/mol
Entropy at 298.15 K (vibrations below 60 cm^-1 counted as 60): 542.6 J/(mol K)
Rotational constants (GHz): 0.634, 0.299, 0.283

**C[C@H](CC(=O)O)N1CCC[C@H]2CCCS[C@@H]2N1, C12H22N2O2S**

Harmonic vibrations (cm^-1): 32, 39, 66, 74, 99, 124, 158, 172, 209, 237, 240, 252, 272, 318, 328, 344, 354, 371, 383, 405, 474, 502, 510, 522, 544, 566, 641, 645, 674, 686, 701, 739, 811, 840, 859, 876, 890, 907, 918, 926, 952, 958, 972, 1012, 1029, 1060, 1067, 1089, 1097, 1117, 1123, 1132, 1153, 1161, 1170, 1180, 1205, 1214, 1225, 1243, 1255, 1278, 1290, 1299, 1311, 1318, 1337, 1351, 1358, 1371, 1379, 1391, 1399, 1401, 1404, 1413, 1415, 1442, 1458, 1481, 1485, 1488, 1491, 1494, 1502, 1506, 1507, 1523, 1814, 2917, 3001, 3019, 3021, 3029, 3038, 3040, 3041, 3048, 3052, 3055, 3065, 3069, 3078, 3084, 3088, 3108, 3113, 3117, 3122, 3434, 3776
Zero-point energy: 899 kJ/mol
Entropy at 298.15 K (vibrations below 60 cm^-1 counted as 60): 543.8 J/(mol K)
Rotational constants (GHz): 0.546, 0.376, 0.279